Calculated enthalpies of homolysis of NC(=O)C(Cc1ccccc1)N=O (gas phase, 298.15 K, some bonds left out, ±2 kJ/mol)

| bond | radicals formed | enthalpy of homolysis (kJ/mol) |
| --- | --- | --- |
| C-N | [NH2] + O=[C]C(Cc1ccccc1)N=O | 414 |
| C-C | N[C]=O + O=N[CH]Cc1ccccc1 | 234 |
| C-C | NC(=O)[CH]N=O + [CH2]c1ccccc1 | 196 |
| C-N | NC(=O)[CH]Cc1ccccc1 + [N]=O | 139 |
| N-H | [NH]C(=O)C(Cc1ccccc1)N=O + [H] | 481 |
| C-H | NC(=O)[C](Cc1ccccc1)N=O + [H] | 275 |
| C-H | NC(=O)C([CH]c1ccccc1)N=O + [H] | 375 |
| C-H | NC(=O)C(Cc1[c]cccc1)N=O + [H] | 472 |
| C-H | NC(=O)C(Cc1c[c]ccc1)N=O + [H] | 472 |
| C-H | NC(=O)C(Cc1cc[c]cc1)N=O + [H] | 473 |